Conformers of C=Cc1ccnc(/C=N/[C@@H]2CCC[C@H]3C[C@@H]4NCCC[C@H]4[C@@H]32)n1 (calculated, gas phase, atoms numbered as in the SMILES, hydrogens last, from a machine-learned potential, ±0.1 kcal/mol)

conformer: shape | ΔE (kcal/mol)
- 1: C1-C2-C3-C4 180°; N6-C7-C8-N9 -2°; C8-N9-C10-C11 -124°; N9 on C10 axial; C15 on C14 equatorial; C21 on C22 equatorial; C15 on C16 equatorial; C22 on C21 equatorial | 0.00
- 2: C1-C2-C3-C4 -1°; N6-C7-C8-N9 175°; C8-N9-C10-C11 -126°; N9 on C10 axial; C15 on C14 equatorial; C21 on C22 equatorial; C15 on C16 equatorial; C22 on C21 equatorial | 0.56
- 3: C1-C2-C3-C4 -180°; N6-C7-C8-N9 -1°; C8-N9-C10-C11 -13°; N9 on C10 axial; C15 on C14 equatorial; C21 on C22 equatorial; C15 on C16 equatorial; C22 on C21 equatorial | 2.88
- 4: C1-C2-C3-C4 6°; N6-C7-C8-N9 176°; C8-N9-C10-C11 -16°; N9 on C10 axial; C15 on C14 equatorial; C21 on C22 equatorial; C15 on C16 equatorial; C22 on C21 equatorial | 3.36
- 5: C1-C2-C3-C4 179°; N6-C7-C8-N9 -168°; C8-N9-C10-C11 -114° | 4.11